**Conformers (calculated, isolated molecules, atoms numbered as in the SMILES, hydrogens last, ±0.4 kJ/mol)**

CC/N=C/Cc1ccccc1

conformer: shape | relative energy (kJ/mol)
- 1: C1-C2-N3-C4 -118°; N3-C4-C5-C6 -115°; C4-C5-C6-C7 67° | 0.0
- 2: C1-C2-N3-C4 117°; N3-C4-C5-C6 114°; C4-C5-C6-C7 108° | 0.1
- 3: C1-C2-N3-C4 118°; N3-C4-C5-C6 116°; C4-C5-C6-C7 -82° | 0.5
- 4: C1-C2-N3-C4 -121°; N3-C4-C5-C6 115°; C4-C5-C6-C7 -72° | 0.6

CC/N=C\OC

- 1: C1-C2-N3-C4 -179°; N3-C4-O5-C6 -180° | 0.0
- 2: C1-C2-N3-C4 -89°; N3-C4-O5-C6 -177° | 0.6
- 3: C1-C2-N3-C4 -158°; N3-C4-O5-C6 -38° | 21.4

CC/N=C\Oc1ccccc1

- 1: C1-C2-N3-C4 -90°; N3-C4-O5-C6 -164°; C4-O5-C6-C7 -141° | 0.0
- 2: C1-C2-N3-C4 178°; N3-C4-O5-C6 171°; C4-O5-C6-C7 138° | 0.4
- 3: C1-C2-N3-C4 92°; N3-C4-O5-C6 -171°; C4-O5-C6-C7 -138° | 0.8
- 4: C1-C2-N3-C4 -149°; N3-C4-O5-C6 -173°; C4-O5-C6-C7 48° | 1.4
- 5: C1-C2-N3-C4 -139°; N3-C4-O5-C6 -170°; C4-O5-C6-C7 -138° | 1.5

CC/N=C\P(C)C

- 1: C1-C2-N3-C4 -138°; N3-C4-P5-C6 -175° | 0.0
- 2: C1-C2-N3-C4 113°; N3-C4-P5-C6 -174° | 0.4
- 3: C1-C2-N3-C4 -115°; N3-C4-P5-C6 76° | 0.4